**Bond dissociation enthalpy by substituent, calculated (gas phase, 298.15 K, ±0.6 kcal/mol)**

| substituent | molecule | product | bond dissociation enthalpy (kcal/mol) |
| --- | --- | --- | --- |
| isopropyl | CC(C)c1cccc(C(=O)OCS)c1 | CC(C)c1c[c]cc(C(=O)OCS)c1 + [H] | 112.8 |
| ethyl | CCc1cccc(C(=O)OCS)c1 | CCc1c[c]cc(C(=O)OCS)c1 + [H] | 112.9 |
| methyl | Cc1cccc(C(=O)OCS)c1 | Cc1c[c]cc(C(=O)OCS)c1 + [H] | 112.9 |
| acetamido | CC(=O)Nc1cccc(C(=O)OCS)c1 | CC(=O)Nc1c[c]cc(C(=O)OCS)c1 + [H] | 113.0 |
| methylthio | CSc1cccc(C(=O)OCS)c1 | CSc1c[c]cc(C(=O)OCS)c1 + [H] | 113.0 |
| H | O=C(OCS)c1ccccc1 | O=C(OCS)c1c[c]ccc1 + [H] | 113.0 |
| bromo | O=C(OCS)c1cccc(Br)c1 | O=C(OCS)c1c[c]cc(Br)c1 + [H] | 113.2 |
| formyl | O=Cc1cccc(C(=O)OCS)c1 | O=Cc1c[c]cc(C(=O)OCS)c1 + [H] | 113.3 |
| ethynyl | C#Cc1cccc(C(=O)OCS)c1 | C#Cc1c[c]cc(C(=O)OCS)c1 + [H] | 113.3 |
| methoxycarbonyl | COC(=O)c1cccc(C(=O)OCS)c1 | COC(=O)c1c[c]cc(C(=O)OCS)c1 + [H] | 113.4 |
| cyano | N#Cc1cccc(C(=O)OCS)c1 | N#Cc1c[c]cc(C(=O)OCS)c1 + [H] | 113.8 |
| nitro | O=C(OCS)c1cccc([N+](=O)[O-])c1 | O=C(OCS)c1c[c]cc([N+](=O)[O-])c1 + [H] | 113.9 |

| substituent | molecule | product | bond dissociation enthalpy (kcal/mol) |
| --- | --- | --- | --- |
| methoxy | COCOc1cccc(CN)c1 | COCOc1cc[c]c(CN)c1 + [H] | 113.4 |
| hydroxy | NCc1cccc(OCO)c1 | NCc1[c]ccc(OCO)c1 + [H] | 113.4 |
| phenyl | NCc1cccc(OCc2ccccc2)c1 | NCc1[c]ccc(OCc2ccccc2)c1 + [H] | 113.4 |
| methylthio | CSCOc1cccc(CN)c1 | CSCOc1cc[c]c(CN)c1 + [H] | 113.5 |
| acetoxy | CC(=O)OCOc1cccc(CN)c1 | CC(=O)OCOc1cc[c]c(CN)c1 + [H] | 113.5 |
| cyclopropyl | NCc1cccc(OCC2CC2)c1 | NCc1[c]ccc(OCC2CC2)c1 + [H] | 113.5 |
| isopropyl | CC(C)COc1cccc(CN)c1 | CC(C)COc1cc[c]c(CN)c1 + [H] | 113.5 |
| chloro | NCc1cccc(OCCl)c1 | NCc1[c]ccc(OCCl)c1 + [H] | 113.5 |
| methylsulfonyl | CS(=O)(=O)COc1cccc(CN)c1 | CS(=O)(=O)COc1cc[c]c(CN)c1 + [H] | 113.6 |
| tert-butyl | CC(C)(C)COc1cccc(CN)c1 | CC(C)(C)COc1cc[c]c(CN)c1 + [H] | 113.6 |
| methyl | CCOc1cccc(CN)c1 | CCOc1cc[c]c(CN)c1 + [H] | 113.6 |
| carboxy | NCc1cccc(OCC(=O)O)c1 | NCc1[c]ccc(OCC(=O)O)c1 + [H] | 113.8 |

| substituent | molecule | product | bond dissociation enthalpy (kcal/mol) |
| --- | --- | --- | --- |
| dimethylamino | CN(C)CS(=O)(=O)NCCl | CN(C)CS(=O)(=O)[N]CCl + [H] | 103.2 |
| methoxy | COCS(=O)(=O)NCCl | COCS(=O)(=O)[N]CCl + [H] | 104.3 |
| cyclopropyl | O=S(=O)(CC1CC1)NCCl | O=S(=O)(CC1CC1)[N]CCl + [H] | 104.7 |
| vinyl | C=CCS(=O)(=O)NCCl | C=CCS(=O)(=O)[N]CCl + [H] | 104.7 |
| ethyl | CCCS(=O)(=O)NCCl | CCCS(=O)(=O)[N]CCl + [H] | 104.8 |
| acetamido | CC(=O)NCS(=O)(=O)NCCl | CC(=O)NCS(=O)(=O)[N]CCl + [H] | 104.9 |
| acetoxy | CC(=O)OCS(=O)(=O)NCCl | CC(=O)OCS(=O)(=O)[N]CCl + [H] | 105.7 |
| methylthio | CSCS(=O)(=O)NCCl | CSCS(=O)(=O)[N]CCl + [H] | 106.8 |
| mercapto | O=S(=O)(CS)NCCl | O=S(=O)(CS)[N]CCl + [H] | 107.0 |
| formyl | O=CCS(=O)(=O)NCCl | O=CCS(=O)(=O)[N]CCl + [H] | 107.0 |
| carboxy | O=C(O)CS(=O)(=O)NCCl | O=C(O)CS(=O)(=O)[N]CCl + [H] | 109.1 |
| methylsulfonyl | CS(=O)(=O)CS(=O)(=O)NCCl | CS(=O)(=O)CS(=O)(=O)[N]CCl + [H] | 110.4 |